Deprotonation enthalpies (computed, gas phase, 298.15 K, from a machine-learned potential, ±2 kJ/mol)

**NCC1(Oc2nc[nH]n2)CCCCC1**

ion formed	atom	deprotonation enthalpy (kJ/mol)
NCC1(Oc2nc[n-]n2)CCCCC1	N	1409
[NH-]CC1(Oc2nc[nH]n2)CCCCC1	N	1642

**FC(F)(F)c1ccncc1S**

ion formed	atom	deprotonation enthalpy (kJ/mol)
FC(F)(F)c1ccncc1[S-]	S	1366

**CC(C)C1COC(OS(=O)(=O)O)C1**

ion formed	atom	deprotonation enthalpy (kJ/mol)
CC(C)C1COC(OS(=O)(=O)[O-])C1	O	1317

**NC1CCC(Cl)CC1O**

ion formed	atom	deprotonation enthalpy (kJ/mol)
NC1CCC(Cl)CC1[O-]	O	1527
[NH-]C1CCC(Cl)CC1O	N	1576

**CCOC1(O)C(OC(=O)C2CCNCC2)CCCC1(Cl)[N+](=O)[O-]**

ion formed	atom	deprotonation enthalpy (kJ/mol)
CCOC1([O-])C(OC(=O)C2CCNCC2)CCCC1(Cl)[N+](=O)[O-]	O	1424
CCOC1(O)C(OC(=O)[C-]2CCNCC2)CCCC1(Cl)[N+](=O)[O-]	C	1483

**COC(=O)CC#N**

ion formed	atom	deprotonation enthalpy (kJ/mol)
COC(=O)[CH-]C#N	C	1423